## Bond lengths and angles (calculated, isolated molecules, atoms numbered as in the SMILES, hydrogens last)

### CCc1c(NN)cnnc1/C=N/O

bond: length (Å)
C1-C2: 1.529
C2-C3: 1.502
C3:C4: 1.399
C4-N5: 1.379
N5-N6: 1.406
C4:C7: 1.400
C7:N8: 1.327
N8:N9: 1.320
N9:C10: 1.346
C10-C11: 1.470
C11=N12: 1.277
N12-O13: 1.398
C10:C3: 1.400
C1-H14: 1.090
C1-H15: 1.088
C1-H16: 1.089
C2-H17: 1.085
C2-H18: 1.094
N5-H19: 1.004
N6-H20: 1.014
N6-H21: 1.010
C7-H22: 1.080
C11-H23: 1.086
O13-H24: 0.960

angle: value (degrees)
C1-C2-C3: 111.8
C2-C3-C4: 120.6
C2-C3-C10: 124.2
C4-C3-C10: 115.2
C3-C4-N5: 121.3
C3-C4-C7: 117.5
N5-C4-C7: 121.2
C4-N5-N6: 121.4
C4-C7-N8: 123.8
C7-N8-N9: 119.6
N8-N9-C10: 119.7
N9-C10-C11: 109.9
N9-C10-C3: 124.2
C11-C10-C3: 125.9

### CCc1c(NN/C=N/O)n[nH]c1[P@@](C)CC#N

bond: length (Å)
C1-C2: 1.530
C2-C3: 1.494
C3:C4: 1.412
C4-N5: 1.405
N5-N6: 1.405
N6-C7: 1.384
C7=N8: 1.274
N8-O9: 1.415
C4:N10: 1.323
N10:N11: 1.346
N11:C12: 1.361
C12-P13: 1.804
P13-C14: 1.834
P13-C15: 1.871
C15-C16: 1.453
C16#N17: 1.158
C12:C3: 1.388
C1-H18: 1.089
C1-H19: 1.090
C1-H20: 1.090
C2-H21: 1.090
C2-H22: 1.093
N5-H23: 1.009
N6-H24: 1.007
C7-H25: 1.085
O9-H26: 0.958
N11-H27: 1.005
C14-H28: 1.089
C14-H29: 1.089
C14-H30: 1.090
C15-H31: 1.089
C15-H32: 1.090

angle: value (degrees)
C1-C2-C3: 112.2
C2-C3-C4: 126.8
C2-C3-C12: 129.2
C4-C3-C12: 103.8
C3-C4-N5: 126.6
C3-C4-N10: 112.7
N5-C4-N10: 120.6
C4-N5-N6: 115.0
N5-N6-C7: 117.4
N6-C7-N8: 121.0
C7-N8-O9: 109.2
C4-N10-N11: 104.3
N10-N11-C12: 112.9
N11-C12-P13: 127.4

### CCc1c(NOC(N)=O)sc(C#N)c1OCO

bond: length (Å)
C1-C2: 1.529
C2-C3: 1.498
C3:C4: 1.365
C4-N5: 1.408
N5-O6: 1.420
O6-C7: 1.377
C7-N8: 1.345
C7=O9: 1.204
C4:S10: 1.715
S10:C11: 1.738
C11-C12: 1.407
C12#N13: 1.163
C11:C14: 1.383
C14-O15: 1.342
O15-C16: 1.431
C16-O17: 1.379
C14:C3: 1.425
C1-H18: 1.089
C1-H19: 1.089
C1-H20: 1.090
C2-H21: 1.089
C2-H22: 1.092
N5-H23: 1.019
N8-H24: 1.001
N8-H25: 1.001
C16-H26: 1.091
C16-H27: 1.084
O17-H28: 0.963

angle: value (degrees)
C1-C2-C3: 111.9
C2-C3-C4: 125.3
C2-C3-C14: 124.0
C4-C3-C14: 110.7
C3-C4-N5: 125.2
C3-C4-S10: 114.3
N5-C4-S10: 120.4
C4-N5-O6: 110.0
N5-O6-C7: 112.0
O6-C7-N8: 109.4
O6-C7-O9: 123.3
N8-C7-O9: 127.3
C4-S10-C11: 90.5
S10-C11-C12: 119.3

### CCc1c(NS(=O)(=O)c2coc(OC)c2)cnnc1NO

bond: length (Å)
C1-C2: 1.530
C2-C3: 1.500
C3:C4: 1.384
C4-N5: 1.408
N5-S6: 1.658
S6=O7: 1.423
S6=O8: 1.421
S6-C9: 1.730
C9:C10: 1.354
C10:O11: 1.360
O11:C12: 1.351
C12-O13: 1.325
O13-C14: 1.424
C12:C15: 1.359
C4:C16: 1.403
C16:N17: 1.323
N17:N18: 1.332
N18:C19: 1.326
C19-N20: 1.410
N20-O21: 1.435
C19:C3: 1.405
C15:C9: 1.439
C1-H22: 1.091
C1-H23: 1.087
C1-H24: 1.089
C2-H25: 1.088
C2-H26: 1.094
N5-H27: 1.010
C10-H28: 1.073
C14-H29: 1.090
C14-H30: 1.090
C14-H31: 1.083
C15-H32: 1.074
C16-H33: 1.079
N20-H34: 1.015
O21-H35: 0.960

angle: value (degrees)
C1-C2-C3: 113.3
C2-C3-C4: 122.5
C2-C3-C19: 123.1
C4-C3-C19: 114.4
C3-C4-N5: 120.8
C3-C4-C16: 118.6
N5-C4-C16: 120.6
C4-N5-S6: 122.0
N5-S6-O7: 103.9
N5-S6-O8: 108.0
N5-S6-C9: 104.4
O7-S6-O8: 122.6
O7-S6-C9: 109.1
O8-S6-C9: 107.4

### CCc1c(O)ncnc1N(C)C

bond: length (Å)
C1-C2: 1.529
C2-C3: 1.505
C3:C4: 1.391
C4-O5: 1.348
C4:N6: 1.329
N6:C7: 1.329
C7:N8: 1.323
N8:C9: 1.346
C9-N10: 1.387
N10-C11: 1.455
N10-C12: 1.454
C9:C3: 1.407
C1-H13: 1.088
C1-H14: 1.090
C1-H15: 1.089
C2-H16: 1.091
C2-H17: 1.089
O5-H18: 0.964
C7-H19: 1.082
C11-H20: 1.081
C11-H21: 1.096
C11-H22: 1.089
C12-H23: 1.094
C12-H24: 1.089
C12-H25: 1.084

angle: value (degrees)
C1-C2-C3: 114.2
C2-C3-C4: 119.5
C2-C3-C9: 126.0
C4-C3-C9: 114.1
C3-C4-O5: 118.3
C3-C4-N6: 125.3
O5-C4-N6: 116.4
C4-N6-C7: 114.7
N6-C7-N8: 127.1
C7-N8-C9: 117.1
N8-C9-N10: 116.2
N8-C9-C3: 121.7
N10-C9-C3: 122.0
C9-N10-C11: 118.0